Computed geometry and vibrations of F[C@@H]1CCC[C@@H](Br)N1, C5H9BrFN (isolated molecules, Å, at the energy minimum)

Harmonic vibrations (cm^-1): 99, 150, 210, 242, 275, 392, 419, 491, 524, 671, 751, 769, 839, 876, 894, 936, 952, 1034, 1076, 1098, 1122, 1170, 1204, 1241, 1272, 1294, 1352, 1359, 1378, 1385, 1399, 1432, 1479, 1491, 1504, 1516, 3052, 3054, 3059, 3064, 3101, 3109, 3116, 3119, 3555
Zero-point energy: 3.876 eV
Entropy at 298.15 K (vibrations below 60 cm^-1 counted as 60): 368.9 J/(mol K)
Rotational constants (GHz): 2.991, 0.745, 0.653

17
C5H9BrFN
H 0.748 -1.567 -1.739
C -0.549 1.043 0.775
H 1.651 -1.201 -0.267
H -1.434 -0.582 1.842
F -0.314 0.702 -2.092
Br -0.507 2.258 2.302
H -0.443 -2.358 0.356
H -1.388 -1.202 -0.567
H 0.669 2.292 -0.286
H 0.331 -0.545 1.879
C 0.735 -0.985 -0.819
N 0.617 1.314 -0.037
C 0.748 0.483 -1.181
H -1.487 1.291 0.276
C -0.483 -1.320 0.031
H 1.650 0.770 -1.717
C -0.544 -0.394 1.244